A distorted molecule: computed positions (Å) and forces (eV/Å, ±0.009); atoms in the order of the SMILES, hydrogens last

C[C@H]1C(=O)N[C@H]1CCl

Energy above the relaxed shape: 6.04 eV

C1: at (-0.19, -0.77, 1.47); force (-10.22, -1.71, 11.92)
C2: at (0.56, -0.88, 0.45); force (2.60, 0.50, -13.91)
C3: at (-0.32, -1.37, -1.01); force (-2.09, -6.39, 1.70)
O4: at (-0.93, -2.50, -1.21); force (2.61, 5.37, 0.06)
N5: at (-0.15, -0.17, -1.59); force (-0.29, -2.60, 0.72)
C6: at (0.59, 0.32, -0.46); force (0.16, 6.58, -1.96)
C7: at (-0.16, 1.67, -0.06); force (19.95, 0.60, -0.95)
Cl8: at (-0.03, 2.92, -1.22); force (0.03, 0.66, -1.49)
H9: at (0.32, -0.28, 2.31); force (-0.68, -0.10, 0.05)
H10: at (-0.50, -1.85, 1.83); force (0.97, 1.65, -0.09)
H11: at (-1.42, -0.43, 1.44); force (3.64, -0.11, -0.57)
H12: at (1.48, -1.32, 0.44); force (1.72, -1.24, 0.52)
H13: at (-0.23, 0.08, -2.56); force (-0.03, 0.28, -0.20)
H14: at (1.50, 0.79, -0.87); force (0.58, -0.90, 0.74)
H15: at (-0.95, 1.65, 0.23); force (-16.67, -1.12, 5.80)
H16: at (0.58, 2.14, 0.91); force (-2.30, -1.47, -2.35)